**Computed bonds broken and formed (gas phase, 298.15 K, bond dissociation enthalpies in kJ/mol, ±1.9 kJ/mol)**

NC(CCl)CBr + chlorine (ClCl) -> NC(CBr)C(Cl)Cl + hydrogen chloride (Cl); broken C-H in NC(CCl)CBr 412.1, Cl-Cl in chlorine (ClCl) 242.0; formed C-Cl in NC(CBr)C(Cl)Cl 336.8, H-Cl in hydrogen chloride (Cl) 431.1; ΔH 654.1 - 767.9 = -113.8 kJ/mol